# Geometry and vibrations (computed, gas phase, Å, at the energy minimum)

## FN1CCO[C@@H](c2ccccc2)C1, C10H12FNO

25
FN1CCO[C@@H](c2ccccc2)C1
F -2.10 -3.14 -0.61
N -0.85 -2.48 -0.87
C -0.97 -1.99 -2.24
C 0.28 -1.16 -2.51
O 0.36 -0.07 -1.61
C 0.41 -0.52 -0.27
C 0.51 0.66 0.65
C 1.21 0.55 1.84
C 1.27 1.62 2.73
C 0.63 2.81 2.42
C -0.07 2.93 1.23
C -0.14 1.86 0.34
C -0.84 -1.34 0.04
H -1.87 -1.38 -2.36
H -1.00 -2.85 -2.91
H 0.23 -0.74 -3.51
H 1.17 -1.78 -2.42
H 1.29 -1.16 -0.14
H 1.73 -0.37 2.08
H 1.83 1.52 3.65
H 0.68 3.65 3.11
H -0.57 3.86 0.98
H -0.67 1.95 -0.59
H -0.80 -1.72 1.06
H -1.73 -0.72 -0.09

Harmonic vibrations (cm^-1): 20, 76, 107, 188, 235, 254, 299, 338, 384, 409, 419, 475, 510, 538, 600, 627, 649, 710, 770, 839, 847, 861, 904, 932, 933, 965, 990, 1008, 1017, 1022, 1049, 1067, 1094, 1107, 1138, 1144, 1174, 1197, 1202, 1237, 1248, 1292, 1296, 1316, 1332, 1354, 1367, 1379, 1402, 1415, 1488, 1494, 1503, 1516, 1535, 1635, 1657, 3000, 3015, 3017, 3023, 3118, 3121, 3128, 3170, 3184, 3194, 3205, 3211
Zero-point energy: 130.0 kcal/mol
Entropy at 298.15 K (vibrations below 60 cm^-1 counted as 60): 425.7 J/(mol K)
Rotational constants (GHz): 1.861, 0.433, 0.398

## N#C[C@@H]1CN(C(F)(F)F)CCO1, C6H7F3N2O

19
N#C[C@@H]1CN(C(F)(F)F)CCO1
N -0.02 1.08 -3.89
C 0.17 1.00 -2.75
C 0.42 0.83 -1.32
C 0.04 -0.58 -0.88
N 0.29 -0.66 0.56
C 0.17 -1.96 1.07
F -1.08 -2.48 0.97
F 0.97 -2.80 0.42
F 0.48 -1.99 2.36
C -0.50 0.33 1.29
C -0.12 1.70 0.77
O -0.34 1.80 -0.63
H 1.49 0.99 -1.13
H -1.01 -0.76 -1.12
H 0.66 -1.30 -1.40
H -0.27 0.26 2.35
H -1.57 0.17 1.14
H 0.94 1.90 0.98
H -0.73 2.47 1.23

Harmonic vibrations (cm^-1): 56, 96, 118, 129, 222, 258, 280, 309, 374, 401, 443, 461, 511, 553, 564, 602, 629, 703, 818, 874, 919, 983, 1014, 1030, 1090, 1110, 1135, 1163, 1165, 1197, 1254, 1281, 1287, 1306, 1330, 1381, 1388, 1395, 1418, 1436, 1495, 1501, 1510, 2306, 3010, 3014, 3024, 3027, 3132, 3138, 3139
Zero-point energy: 87.2 kcal/mol
Entropy at 298.15 K (vibrations below 60 cm^-1 counted as 60): 421.3 J/(mol K)
Rotational constants (GHz): 1.732, 0.596, 0.493

## N#C[C@@H]1CN(C(N)=O)CCO1, C6H9N3O2

20
N#C[C@@H]1CN(C(N)=O)CCO1
N 0.98 0.54 2.96
C 0.06 0.31 2.30
C -1.09 -0.02 1.43
C -0.62 -0.95 0.30
N 0.24 -0.20 -0.58
C 1.26 -0.78 -1.31
N 1.80 -1.93 -0.76
O 1.64 -0.32 -2.37
C -0.40 0.98 -1.13
C -0.85 1.85 0.02
O -1.71 1.13 0.91
H -1.84 -0.52 2.03
H -0.12 -1.81 0.72
H -1.52 -1.29 -0.23
H 1.91 -1.93 0.24
H 2.64 -2.19 -1.25
H -1.26 0.69 -1.75
H 0.31 1.50 -1.76
H -1.45 2.69 -0.34
H 0.02 2.23 0.57

Harmonic vibrations (cm^-1): 34, 80, 118, 158, 219, 281, 298, 347, 376, 421, 437, 498, 543, 582, 604, 634, 724, 762, 795, 844, 879, 946, 1013, 1020, 1062, 1107, 1125, 1148, 1174, 1245, 1271, 1300, 1326, 1334, 1361, 1379, 1407, 1423, 1470, 1492, 1505, 1508, 1638, 1770, 2286, 3011, 3012, 3036, 3100, 3138, 3146, 3150, 3571, 3681
Zero-point energy: 101.2 kcal/mol
Entropy at 298.15 K (vibrations below 60 cm^-1 counted as 60): 411.9 J/(mol K)
Rotational constants (GHz): 1.744, 0.910, 0.726

## N#CN1CCO[C@@H](C(N)=O)C1, C6H9N3O2

20
N#CN1CCO[C@@H](C(N)=O)C1
N 0.86 0.95 3.89
C 0.55 0.84 2.78
N 0.16 0.75 1.50
C 0.83 1.67 0.57
C 0.07 1.65 -0.74
O -0.00 0.33 -1.26
C -0.68 -0.53 -0.36
C -0.80 -1.92 -0.97
N -0.42 -2.03 -2.26
O -1.24 -2.84 -0.30
C 0.04 -0.61 0.97
H 0.81 2.67 1.00
H 1.86 1.37 0.41
H -0.94 2.04 -0.59
H 0.58 2.25 -1.49
H -1.70 -0.16 -0.19
H -0.02 -1.23 -2.73
H -0.47 -2.92 -2.70
H 1.03 -1.06 0.82
H -0.53 -1.22 1.66

Harmonic vibrations (cm^-1): 40, 96, 123, 129, 218, 259, 303, 319, 347, 379, 441, 493, 523, 542, 591, 607, 626, 726, 804, 875, 915, 965, 1018, 1061, 1094, 1119, 1124, 1170, 1193, 1204, 1247, 1286, 1314, 1348, 1361, 1390, 1407, 1426, 1434, 1491, 1499, 1504, 1612, 1773, 2280, 3009, 3013, 3022, 3027, 3119, 3129, 3151, 3605, 3747
Zero-point energy: 100.8 kcal/mol
Entropy at 298.15 K (vibrations below 60 cm^-1 counted as 60): 416.3 J/(mol K)
Rotational constants (GHz): 2.100, 0.733, 0.566